Electron affinities of radicals, computed (isolated molecules, 298.15 K, machine-learned potential, ±3 kJ/mol)

radical: anion; electron affinity (kJ/mol)
CC(C)c1sccc1CC1(S([NH])(=O)=O)CNC1: CC(C)c1sccc1CC1(S([NH-])(=O)=O)CNC1; 344.2
CC(C)c1sccc1CC1(S(N)(=O)=O)C[N]C1: CC(C)c1sccc1CC1(S(N)(=O)=O)C[N-]C1; 125.8